Electron affinities of radicals (computed, isolated molecules, 298.15 K, ±2 kJ/mol)

radical: anion | electron affinity (kJ/mol)
[CH2]C(=O)c1cc2ccc(CO)cc2o1: [CH2-]C(=O)c1cc2ccc(CO)cc2o1 | 228.6
CC(=O)c1cc2ccc(C[O])cc2o1: CC(=O)c1cc2ccc(C[O-])cc2o1 | 238.3
[O]C(=O)C(CC1CCC1)B(O)O: O=C([O-])C(CC1CCC1)B(O)O | 384.2
O=C(O)[C](CC1CCC1)B(O)O: O=C(O)[C-](CC1CCC1)B(O)O | 237.8
[O]B(O)C(CC1CCC1)C(=O)O: O=C(O)C(CC1CCC1)B([O-])O | 323.2
CCOC(=O)[N]CCc1ccccc1: CCOC(=O)[N-]CCc1ccccc1 | 270.2
[C]#CC=CC(C=O)SC: [C-]#CC=CC(C=O)SC | 328.1
C#CC=C[C](C=O)SC: C#CC=C[C-](C=O)SC | 243.3
[CH2]C(=O)c1cc(F)no1: [CH2-]C(=O)c1cc(F)no1 | 253.2
[O]N=CC1CC(F)CN1: [O-]N=CC1CC(F)CN1 | 183.5
[CH2]S(=O)C#CC: [CH2-]S(=O)C#CC | 187.3
[CH2]C(=O)Oc1cnc(O)cn1: [CH2-]C(=O)Oc1cnc(O)cn1 | 233.2
CC(=O)Oc1cnc([O])cn1: CC(=O)Oc1cnc([O-])cn1 | 306.6